**Electron affinities of radicals, calculated (gas phase, 298.15 K, from a machine-learned potential, ±1.9 kJ/mol)**

radical: anion | electron affinity (kJ/mol)
CCOC(=O)[CH]N: CCOC(=O)[CH-]N | 95
CCOC(=O)C[NH]: CCOC(=O)C[NH-] | 106
CCOC(=O)[CH]N(C)C: CCOC(=O)[CH-]N(C)C | 106
CCOC(=O)[CH]SC: CCOC(=O)[CH-]SC | 169
CN(C)[CH]C(=O)OCF: CN(C)[CH-]C(=O)OCF | 139